Enthalpies of homolysis (calculated, gas phase, 298.15 K, some bonds left out, ±0.02 eV)

NC(=O)C1CN(O)CCO1:

{"bond": "C-N", "radicals_formed": "amino radical, [NH2] + O=[C]C1CN(O)CCO1", "enthalpy_of_homolysis_ev": 4.437}
{"bond": "C-C", "radicals_formed": "N[C]=O + ON1C[CH]OCC1", "enthalpy_of_homolysis_ev": 3.761}
{"bond": "N-O", "radicals_formed": "NC(=O)C1C[N]CCO1 + hydroxyl radical, [OH]", "enthalpy_of_homolysis_ev": 2.745}
{"bond": "N-H", "radicals_formed": "[NH]C(=O)C1CN(O)CCO1 + hydrogen atom, [H]", "enthalpy_of_homolysis_ev": 5.048}
{"bond": "C-H", "radicals_formed": "NC(=O)C1[CH]N(O)CCO1 + hydrogen atom, [H]", "enthalpy_of_homolysis_ev": 4.189}
{"bond": "O-H", "radicals_formed": "NC(=O)C1CN([O])CCO1 + hydrogen atom, [H]", "enthalpy_of_homolysis_ev": 3.305}
{"bond": "C-H", "radicals_formed": "NC(=O)C1CN(O)[CH]CO1 + hydrogen atom, [H]", "enthalpy_of_homolysis_ev": 4.172}
{"bond": "C-H", "radicals_formed": "NC(=O)C1CN(O)C[CH]O1 + hydrogen atom, [H]", "enthalpy_of_homolysis_ev": 4.242}

CC(CCC(C)(C)C)c1ccccc1:

{"bond": "C-C", "radicals_formed": "methyl radical, [CH3] + CC(C)(C)CC[CH]c1ccccc1", "enthalpy_of_homolysis_ev": 3.360}
{"bond": "C-C", "radicals_formed": "C[CH]c1ccccc1 + [CH2]CC(C)(C)C", "enthalpy_of_homolysis_ev": 3.300}
{"bond": "C-C", "radicals_formed": "[CH2]C(C)c1ccccc1 + [CH2]C(C)(C)C", "enthalpy_of_homolysis_ev": 3.884}
{"bond": "C-C", "radicals_formed": "[CH2]CC(C)c1ccccc1 + tert-butyl radical, C[C](C)C", "enthalpy_of_homolysis_ev": 3.736}
{"bond": "C-C", "radicals_formed": "C[C](C)CCC(C)c1ccccc1 + methyl radical, [CH3]", "enthalpy_of_homolysis_ev": 3.748}
{"bond": "C-C", "radicals_formed": "C[CH]CCC(C)(C)C + phenyl radical, [c]1ccccc1", "enthalpy_of_homolysis_ev": 4.407}
{"bond": "C-H", "radicals_formed": "[CH2]C(CCC(C)(C)C)c1ccccc1 + hydrogen atom, [H]", "enthalpy_of_homolysis_ev": 4.404}
{"bond": "C-H", "radicals_formed": "C[C](CCC(C)(C)C)c1ccccc1 + hydrogen atom, [H]", "enthalpy_of_homolysis_ev": 3.777}
{"bond": "C-H", "radicals_formed": "CC([CH]CC(C)(C)C)c1ccccc1 + hydrogen atom, [H]", "enthalpy_of_homolysis_ev": 4.262}
{"bond": "C-H", "radicals_formed": "CC(C[CH]C(C)(C)C)c1ccccc1 + hydrogen atom, [H]", "enthalpy_of_homolysis_ev": 4.313}
{"bond": "C-H", "radicals_formed": "[CH2]C(C)(C)CCC(C)c1ccccc1 + hydrogen atom, [H]", "enthalpy_of_homolysis_ev": 4.416}
{"bond": "C-H", "radicals_formed": "CC(CCC(C)(C)C)c1[c]cccc1 + hydrogen atom, [H]", "enthalpy_of_homolysis_ev": 4.853}
{"bond": "C-H", "radicals_formed": "CC(CCC(C)(C)C)c1c[c]ccc1 + hydrogen atom, [H]", "enthalpy_of_homolysis_ev": 4.873}
{"bond": "C-H", "radicals_formed": "CC(CCC(C)(C)C)c1cc[c]cc1 + hydrogen atom, [H]", "enthalpy_of_homolysis_ev": 4.894}

C#CCC(O)C(=O)CC(=C)C:

{"bond": "C-C", "radicals_formed": "[C]#C + [CH2]C(O)C(=O)CC(=C)C", "enthalpy_of_homolysis_ev": 5.412}
{"bond": "C-C", "radicals_formed": "C#C[CH2] + C=C(C)CC(=O)[CH]O", "enthalpy_of_homolysis_ev": 2.614}
{"bond": "C-O", "radicals_formed": "C#CC[CH]C(=O)CC(=C)C + hydroxyl radical, [OH]", "enthalpy_of_homolysis_ev": 3.868}
{"bond": "C-C", "radicals_formed": "C#CC[CH]O + C=C(C)C[C]=O", "enthalpy_of_homolysis_ev": 3.510}
{"bond": "C-C", "radicals_formed": "C#CCC(O)[C]=O + [CH2]C(=C)C", "enthalpy_of_homolysis_ev": 3.166}
{"bond": "C-C", "radicals_formed": "C#CCC(O)C([CH2])=O + C=[C]C", "enthalpy_of_homolysis_ev": 3.994}
{"bond": "C-C", "radicals_formed": "C#CCC(O)C(=O)C[C]=C + methyl radical, [CH3]", "enthalpy_of_homolysis_ev": 4.337}
{"bond": "C-H", "radicals_formed": "[C]#CCC(O)C(=O)CC(=C)C + hydrogen atom, [H]", "enthalpy_of_homolysis_ev": 5.784}
{"bond": "C-H", "radicals_formed": "C#C[CH]C(O)C(=O)CC(=C)C + hydrogen atom, [H]", "enthalpy_of_homolysis_ev": 3.843}
{"bond": "C-H", "radicals_formed": "C#CC[C](O)C(=O)CC(=C)C + hydrogen atom, [H]", "enthalpy_of_homolysis_ev": 3.464}
{"bond": "O-H", "radicals_formed": "C#CCC([O])C(=O)CC(=C)C + hydrogen atom, [H]", "enthalpy_of_homolysis_ev": 4.639}
{"bond": "C-H", "radicals_formed": "C#CCC(O)C(=O)[CH]C(=C)C + hydrogen atom, [H]", "enthalpy_of_homolysis_ev": 3.551}
{"bond": "C-H", "radicals_formed": "[CH]=C(C)CC(=O)C(O)CC#C + hydrogen atom, [H]", "enthalpy_of_homolysis_ev": 4.840}
{"bond": "C-H", "radicals_formed": "C#CCC(O)C(=O)CC([CH2])=C + hydrogen atom, [H]", "enthalpy_of_homolysis_ev": 3.835}

NC(CO)C(=O)OCC(=O)O:

{"bond": "C-N", "radicals_formed": "amino radical, [NH2] + O=C(O)COC(=O)[CH]CO", "enthalpy_of_homolysis_ev": 3.587}
{"bond": "C-C", "radicals_formed": "N[CH]C(=O)OCC(=O)O + [CH2]O", "enthalpy_of_homolysis_ev": 3.026}
{"bond": "C-O", "radicals_formed": "[CH2]C(N)C(=O)OCC(=O)O + hydroxyl radical, [OH]", "enthalpy_of_homolysis_ev": 4.236}
{"bond": "C-C", "radicals_formed": "N[CH]CO + O=[C]OCC(=O)O", "enthalpy_of_homolysis_ev": 3.887}
{"bond": "C-O", "radicals_formed": "NC([C]=O)CO + [O]CC(=O)O", "enthalpy_of_homolysis_ev": 4.394}
{"bond": "C-C", "radicals_formed": "[CH2]OC(=O)C(N)CO + O=[C]O", "enthalpy_of_homolysis_ev": 3.905}
{"bond": "C-O", "radicals_formed": "NC(CO)C(=O)OC[C]=O + hydroxyl radical, [OH]", "enthalpy_of_homolysis_ev": 4.745}
{"bond": "N-H", "radicals_formed": "[NH]C(CO)C(=O)OCC(=O)O + hydrogen atom, [H]", "enthalpy_of_homolysis_ev": 4.393}
{"bond": "C-H", "radicals_formed": "N[C](CO)C(=O)OCC(=O)O + hydrogen atom, [H]", "enthalpy_of_homolysis_ev": 3.545}
{"bond": "C-H", "radicals_formed": "NC([CH]O)C(=O)OCC(=O)O + hydrogen atom, [H]", "enthalpy_of_homolysis_ev": 4.081}
{"bond": "O-H", "radicals_formed": "NC(C[O])C(=O)OCC(=O)O + hydrogen atom, [H]", "enthalpy_of_homolysis_ev": 4.692}
{"bond": "C-H", "radicals_formed": "NC(CO)C(=O)O[CH]C(=O)O + hydrogen atom, [H]", "enthalpy_of_homolysis_ev": 4.063}
{"bond": "O-H", "radicals_formed": "NC(CO)C(=O)OCC([O])=O + hydrogen atom, [H]", "enthalpy_of_homolysis_ev": 4.846}